**Bond lengths and angles of C[C@@H](CCN(C)C)S(C)(=O)=O (calculated, isolated molecules, atoms numbered as in the SMILES, hydrogens last)**

bond,length (Å)
C1-C2,1.520
C2-C3,1.529
C3-C4,1.524
C4-N5,1.455
N5-C6,1.452
N5-C7,1.454
C2-S8,1.787
S8-C9,1.769
S8=O10,1.437
S8=O11,1.437

angle,value (degrees)
C1-C2-C3,113.0
C1-C2-S8,111.6
C3-C2-S8,106.8
C2-C3-C4,112.1
C3-C4-N5,113.0
C4-N5-C6,109.9
C4-N5-C7,111.4
C6-N5-C7,109.8
C2-S8-C9,104.9
C2-S8-O10,108.6
C2-S8-O11,107.7
C9-S8-O10,107.9
C9-S8-O11,107.0
O10-S8-O11,119.7